**Torsional profiles, calculated (isolated molecules, the rest relaxed at each angle, atoms numbered as in the SMILES, hydrogens last, ±0.4 kJ/mol)**

Clc1ccc(-c2cccs2)cc1

{"c4_c5_c6_c7_angle_degrees": 0, "relative_energy_kj_per_mol": 1.2}
{"c4_c5_c6_c7_angle_degrees": 30, "relative_energy_kj_per_mol": 0.0}
{"c4_c5_c6_c7_angle_degrees": 60, "relative_energy_kj_per_mol": 4.8}
{"c4_c5_c6_c7_angle_degrees": 90, "relative_energy_kj_per_mol": 10.0}
{"c4_c5_c6_c7_angle_degrees": 120, "relative_energy_kj_per_mol": 4.6}
{"c4_c5_c6_c7_angle_degrees": 150, "relative_energy_kj_per_mol": 0.0}
{"c4_c5_c6_c7_angle_degrees": 180, "relative_energy_kj_per_mol": 1.2}
{"c4_c5_c6_c7_angle_degrees": 210, "relative_energy_kj_per_mol": 0.0}
{"c4_c5_c6_c7_angle_degrees": 240, "relative_energy_kj_per_mol": 4.6}
{"c4_c5_c6_c7_angle_degrees": 270, "relative_energy_kj_per_mol": 10.0}
{"c4_c5_c6_c7_angle_degrees": 300, "relative_energy_kj_per_mol": 4.8}
{"c4_c5_c6_c7_angle_degrees": 330, "relative_energy_kj_per_mol": 0.0}

CN(C)[C@@H]1CC(=O)N1

{"c1_n2_c4_c5_angle_degrees": 0, "relative_energy_kj_per_mol": 19.1}
{"c1_n2_c4_c5_angle_degrees": 30, "relative_energy_kj_per_mol": 2.8}
{"c1_n2_c4_c5_angle_degrees": 60, "relative_energy_kj_per_mol": 3.8}
{"c1_n2_c4_c5_angle_degrees": 90, "relative_energy_kj_per_mol": 23.3}
{"c1_n2_c4_c5_angle_degrees": 120, "relative_energy_kj_per_mol": 32.6}
{"c1_n2_c4_c5_angle_degrees": 150, "relative_energy_kj_per_mol": 10.9}
{"c1_n2_c4_c5_angle_degrees": 180, "relative_energy_kj_per_mol": 0.0}
{"c1_n2_c4_c5_angle_degrees": 210, "relative_energy_kj_per_mol": 8.7}
{"c1_n2_c4_c5_angle_degrees": 240, "relative_energy_kj_per_mol": 22.4}
{"c1_n2_c4_c5_angle_degrees": 270, "relative_energy_kj_per_mol": 6.7}
{"c1_n2_c4_c5_angle_degrees": 300, "relative_energy_kj_per_mol": 5.9}
{"c1_n2_c4_c5_angle_degrees": 330, "relative_energy_kj_per_mol": 22.1}